Calculated geometry (isolated molecules, Å, at the energy minimum)

36
C13H22O
C 1.79 0.61 -0.48
C -2.02 1.52 2.27
H 2.76 -0.89 -1.71
H 0.75 -0.46 1.06
H 0.50 -3.71 -1.97
C 1.75 -0.52 -1.54
O -0.93 2.33 2.63
C -0.70 0.84 0.18
C 1.18 1.50 1.76
H -1.61 -2.67 -2.76
H -1.22 -1.88 -0.45
H 1.42 -0.12 -2.50
H 1.19 -2.14 -0.24
C -0.66 -1.32 -1.21
H -0.71 -1.28 -3.40
H -2.09 0.28 -1.37
H -2.74 2.21 1.83
H 0.75 2.20 3.73
H 1.33 -2.67 -3.14
H -0.80 1.92 0.02
C 0.61 -2.68 -2.33
C 0.74 0.55 0.64
H 1.31 2.51 1.34
H -2.64 0.11 0.81
H 2.17 1.19 2.12
C 0.85 -1.69 -1.17
H 1.73 1.58 -0.97
C -1.70 0.42 1.26
H -0.49 0.67 -1.96
C -0.76 -2.01 -2.59
H -2.48 1.08 3.16
H 0.02 0.64 3.38
H -1.32 -0.47 1.78
C -1.02 0.15 -1.16
C 0.26 1.62 2.95
H 2.77 0.58 0.01
SMILES: C1C[C@@H]2CC[C@@H]3CC[C@@H]3C[C@H]2CCO1